Computed bond lengths and angles of C=CC(Cc1ccc(C)cc1)(OC)OC (isolated molecules, atoms numbered as in the SMILES, hydrogens last):

bond     length (Å)
C1=C2    1.330
C2-C3    1.506
C3-C4    1.536
C4-C5    1.504
C5:C6    1.393
C6:C7    1.391
C7:C8    1.393
C8-C9    1.503
C8:C10   1.395
C10:C11  1.389
C3-O12   1.413
O12-C13  1.419
C3-O14   1.408
O14-C15  1.417
C11:C5   1.395

angle       value (degrees)
C1-C2-C3    125.0
C2-C3-C4    111.3
C2-C3-O12   111.0
C2-C3-O14   107.1
C4-C3-O12   105.2
C4-C3-O14   111.4
O12-C3-O14  111.0
C3-C4-C5    114.5
C4-C5-C6    120.6
C4-C5-C11   121.2
C6-C5-C11   118.2
C5-C6-C7    121.0
C6-C7-C8    120.9
C7-C8-C9    121.0